## Enthalpies of isomers of C12H13NO3 (computed, isolated molecules, 298.15 K, ±1.1 kJ/mol)

isomer: relative enthalpy (kJ/mol)
- COC(=O)[C@@H]1NC(=O)[C@H]1Cc1ccccc1: 0
- COC(=O)[C@@H]1NC(=O)[C@@H]1Cc1ccccc1: 3